Conformers (computed, gas phase, atoms numbered as in the SMILES, hydrogens last, ±0.1 kcal/mol):

**CN[C@H]1N[C@H](F)CCC[C@@]1(C(F)F)[Si](C)(C)C**

{"conformer": "1", "shape": "C1-N2-C3-N4 82°; C9-C10-C11-F12 69°; C9-C10-Si14-C15 -40°", "delta_e_kcal_per_mol": 0.00}
{"conformer": "2", "shape": "C1-N2-C3-N4 83°; C9-C10-C11-F12 180°; C9-C10-Si14-C15 70°", "delta_e_kcal_per_mol": 0.61}
{"conformer": "3", "shape": "C1-N2-C3-N4 75°; C9-C10-C11-F12 67°; C9-C10-Si14-C15 -156°", "delta_e_kcal_per_mol": 3.67}
{"conformer": "4", "shape": "C1-N2-C3-N4 74°; C9-C10-C11-F12 178°; C9-C10-Si14-C15 -161°", "delta_e_kcal_per_mol": 4.72}
{"conformer": "5", "shape": "C1-N2-C3-N4 58°; C9-C10-C11-F12 170°; C9-C10-Si14-C15 -79°", "delta_e_kcal_per_mol": 5.09}

**CN[C@H]1N[C@@H](F)CCC[C@]1(C(F)F)[Si](C)(C)C**

{"conformer": "1", "shape": "C1-N2-C3-N4 68°; C9-C10-C11-F12 175°; C9-C10-Si14-C15 -79°", "delta_e_kcal_per_mol": 0.00}
{"conformer": "2", "shape": "C1-N2-C3-N4 60°; C9-C10-C11-F12 -69°; C9-C10-Si14-C15 161°", "delta_e_kcal_per_mol": 2.33}
{"conformer": "3", "shape": "C1-N2-C3-N4 61°; C9-C10-C11-F12 174°; C9-C10-Si14-C15 40°", "delta_e_kcal_per_mol": 3.58}
{"conformer": "4", "shape": "C1-N2-C3-N4 74°; C9-C10-C11-F12 180°; C9-C10-Si14-C15 -71°", "delta_e_kcal_per_mol": 3.79}

**CN[C@H]1N[C@@H](F)CCC[C@@]1(C(F)F)[Si](C)(C)C**

{"conformer": "1", "shape": "C1-N2-C3-N4 74°; C9-C10-C11-F12 51°; C9-C10-Si14-C15 33°", "delta_e_kcal_per_mol": 0.00}
{"conformer": "2", "shape": "C1-N2-C3-N4 70°; C9-C10-C11-F12 -55°; C9-C10-Si14-C15 -35°", "delta_e_kcal_per_mol": 2.83}
{"conformer": "3", "shape": "C1-N2-C3-N4 72°; C9-C10-C11-F12 67°; C9-C10-Si14-C15 -39°", "delta_e_kcal_per_mol": 3.30}
{"conformer": "4", "shape": "C1-N2-C3-N4 65°; C9-C10-C11-F12 62°; C9-C10-Si14-C15 -31°", "delta_e_kcal_per_mol": 3.35}
{"conformer": "5", "shape": "C1-N2-C3-N4 140°; C9-C10-C11-F12 59°; C9-C10-Si14-C15 -30°", "delta_e_kcal_per_mol": 5.21}